Calculated tautomers (gas phase, 298.15 K, from a machine-learned potential, ±0.5 kcal/mol)

tautomer A: tautomer B | ΔH (A to B) (kcal/mol) | ΔG (A to B) (kcal/mol) | B at equilibrium (%)
COCNC(=O)CN(C)C: COCN=C(O)CN(C)C | 14.1 | 14.2 | <1
COCNC(=O)CN(C)C: COCNC(O)=CN(C)C | 22.4 | 22.1 | <1
COCNC(=O)CNC(C)=O: COCNC(O)=CN=C(C)O | 31.7 | 31.6 | <1
COCNC(=O)CNC(C)=O: C=C(O)NCC(O)=NCOC | 38.1 | 38.1 | <1
COCNC(=O)CNC(C)=O: C=C(O)NC=C(O)NCOC | 51.1 | 51.5 | <1
COCNC(=O)CNC(C)=O: C=C(O)NCC(=O)NCOC | 25.8 | 26.3 | <1
COCNC(=O)CN[N+](=O)[O-]: COCNC(O)=CN[N+](=O)[O-] | 24.8 | 24.3 | <1
COCNC(=O)CN[N+](=O)[O-]: COCN=C(O)CN[N+](=O)[O-] | 11.1 | 11.4 | <1
COCNC(=O)COC: COC=C(O)NCOC | 25.6 | 25.5 | <1
COCNC(=O)COC: COCN=C(O)COC | 15.6 | 16.3 | <1
COCNC(=O)COOC: COCN=C(O)COOC | 15.8 | 15.8 | <1
COCNC(=O)CS(C)(=O)=O: COCN=C(O)CS(C)(=O)=O | 12.2 | 12.7 | <1
COCNC(=O)CS(C)(=O)=O: COCNC(O)=CS(C)(=O)=O | 14.4 | 14.3 | <1